## Conformers of CC(=O)O[C@@H](CN)CN(C)C, computed (isolated molecules, atoms numbered as in the SMILES, hydrogens last, from a machine-learned potential, ±0.4 kJ/mol)

conformer: shape, relative energy (kJ/mol)
1: C1-C2-O4-C5 180°; C2-O4-C5-C6 155°; O4-C5-C6-N7 -64°; C5-C6-N7-H18 -63°; O4-C5-C8-N9 166°, 0.00
2: C1-C2-O4-C5 170°; C2-O4-C5-C6 142°; O4-C5-C6-N7 -64°; C5-C6-N7-H18 65°; O4-C5-C8-N9 60°, 0.70
3: C1-C2-O4-C5 -178°; C2-O4-C5-C6 84°; O4-C5-C6-N7 -167°; C5-C6-N7-H18 -52°; O4-C5-C8-N9 180°, 2.76
4: C1-C2-O4-C5 -172°; C2-O4-C5-C6 95°; O4-C5-C6-N7 -55°; C5-C6-N7-H18 -176°; O4-C5-C8-N9 -176°, 4.61
5: C1-C2-O4-C5 180°; C2-O4-C5-C6 84°; O4-C5-C6-N7 53°; C5-C6-N7-H18 -64°; O4-C5-C8-N9 -73°; hydrogen bond N7-H···N9 2.27 Å, 5.64